# Bond strengths (calculated, gas phase, 298.15 K, machine-learned potential, ±3 kJ/mol)

## CC(=O)NCNC(=O)c1cccc(C=O)c1

bond	radicals formed	bond dissociation enthalpy (kJ/mol)
C-C	[CH3] (methyl radical) + O=[C]NCNC(=O)c1cccc(C=O)c1	376.0
C-H	CC(=O)N[CH]NC(=O)c1cccc(C=O)c1 + [H] (hydrogen atom)	379.9
C-H	CC(=O)NCNC(=O)c1cccc([C]=O)c1 + [H] (hydrogen atom)	381.7
C-N	[CH2]NC(C)=O + [NH]C(=O)c1cccc(C=O)c1	389.5
C-N	CC([NH])=O + [CH2]NC(=O)c1cccc(C=O)c1	389.5
C-H	[CH2]C(=O)NCNC(=O)c1cccc(C=O)c1 + [H] (hydrogen atom)	413.4
C-C	CC(=O)NCNC(=O)c1c[c]ccc1 + [CH]=O (formyl radical)	414.0
C-N	C[C]=O (acetyl radical) + [NH]CNC(=O)c1cccc(C=O)c1	414.2
C-N	CC(=O)NC[NH] + O=[C]c1cccc(C=O)c1	417.4
C-C	CC(=O)NCN[C]=O + O=Cc1c[c]ccc1	428.2
N-H	CC(=O)NC[N]C(=O)c1cccc(C=O)c1 + [H] (hydrogen atom)	458.3
N-H	CC(=O)[N]CNC(=O)c1cccc(C=O)c1 + [H] (hydrogen atom)	461.6
C-H	CC(=O)NCNC(=O)c1[c]ccc(C=O)c1 + [H] (hydrogen atom)	466.7
C-H	CC(=O)NCNC(=O)c1[c]c(C=O)ccc1 + [H] (hydrogen atom)	469.7
C-H	CC(=O)NCNC(=O)c1c[c]cc(C=O)c1 + [H] (hydrogen atom)	473.4
C-H	CC(=O)NCNC(=O)c1cc[c]c(C=O)c1 + [H] (hydrogen atom)	475.3

## CC(=O)NCNC(=O)c1cccc(CN)c1

bond	radicals formed	bond dissociation enthalpy (kJ/mol)
C-N	[CH2]c1cccc(C(=O)NCNC(C)=O)c1 + [NH2] (amino radical)	308.5
C-H	CC(=O)NCNC(=O)c1cccc([CH]N)c1 + [H] (hydrogen atom)	337.0
C-C	[CH3] (methyl radical) + NCc1cccc(C(=O)NCN[C]=O)c1	373.6
C-H	CC(=O)N[CH]NC(=O)c1cccc(CN)c1 + [H] (hydrogen atom)	381.8
C-N	[CH2]NC(C)=O + [NH]C(=O)c1cccc(CN)c1	388.9
C-N	CC([NH])=O + [CH2]NC(=O)c1cccc(CN)c1	390.2
C-C	CC(=O)NCNC(=O)c1c[c]ccc1 + [CH2]N	401.3
C-H	[CH2]C(=O)NCNC(=O)c1cccc(CN)c1 + [H] (hydrogen atom)	411.1
C-N	C[C]=O (acetyl radical) + [NH]CNC(=O)c1cccc(CN)c1	415.0
C-N	CC(=O)NC[NH] + NCc1cccc([C]=O)c1	415.0
N-H	CC(=O)NCNC(=O)c1cccc(C[NH])c1 + [H] (hydrogen atom)	418.6
C-C	CC(=O)NCN[C]=O + NCc1c[c]ccc1	430.5
N-H	CC(=O)NC[N]C(=O)c1cccc(CN)c1 + [H] (hydrogen atom)	457.8
N-H	CC(=O)[N]CNC(=O)c1cccc(CN)c1 + [H] (hydrogen atom)	459.7
C-H	CC(=O)NCNC(=O)c1[c]c(CN)ccc1 + [H] (hydrogen atom)	466.2
C-H	CC(=O)NCNC(=O)c1[c]ccc(CN)c1 + [H] (hydrogen atom)	469.8
C-H	CC(=O)NCNC(=O)c1cc[c]c(CN)c1 + [H] (hydrogen atom)	471.3
C-H	CC(=O)NCNC(=O)c1c[c]cc(CN)c1 + [H] (hydrogen atom)	471.4